Computed conformers (gas phase, atoms numbered as in the SMILES, hydrogens last, machine-learned potential, ±0.004 eV)

COC(=O)N1CC[C@@H]2CSCNC[C@H]21:

{"conformer": "1", "shape": "C1-O2-C3-O4 0°; O2-C3-N5-C6 -11°", "relative_energy_ev": 0.000}
{"conformer": "2", "shape": "C1-O2-C3-O4 -1°; O2-C3-N5-C6 169°", "relative_energy_ev": 0.015}
{"conformer": "3", "shape": "C1-O2-C3-O4 0°; O2-C3-N5-C6 -14°", "relative_energy_ev": 0.052}
{"conformer": "4", "shape": "C1-O2-C3-O4 -1°; O2-C3-N5-C6 168°", "relative_energy_ev": 0.061}

COC(=O)N1CC[C@@H]2c3c(n[nH]c3Sc3cnns3)C[C@H]21:

{"conformer": "1", "shape": "C1-O2-C3-O4 -1°; O2-C3-N5-C6 164°; N12-C13-S14-C15 97°; C13-S14-C15-C16 -175°", "relative_energy_ev": 0.000}
{"conformer": "2", "shape": "C1-O2-C3-O4 1°; O2-C3-N5-C6 -20°; N12-C13-S14-C15 -106°; C13-S14-C15-C16 179°", "relative_energy_ev": 0.011}
{"conformer": "3", "shape": "C1-O2-C3-O4 2°; O2-C3-N5-C6 -20°; N12-C13-S14-C15 -93°; C13-S14-C15-C16 -1°", "relative_energy_ev": 0.026}
{"conformer": "4", "shape": "C1-O2-C3-O4 2°; O2-C3-N5-C6 -21°; N12-C13-S14-C15 127°; C13-S14-C15-C16 136°", "relative_energy_ev": 0.030}

COC(=O)N1CCC[C@@H](C(=O)O)C1:

{"conformer": "1", "shape": "C1-O2-C3-O4 -2°; O2-C3-N5-C6 169°; C8-C9-C10-O11 105°; C9-C10-O12-H24 178°", "relative_energy_ev": 0.000}
{"conformer": "2", "shape": "C1-O2-C3-O4 1°; O2-C3-N5-C6 -17°; C8-C9-C10-O11 106°; C9-C10-O12-H24 179°", "relative_energy_ev": 0.004}
{"conformer": "3", "shape": "C1-O2-C3-O4 -1°; O2-C3-N5-C6 169°; C8-C9-C10-O11 18°; C9-C10-O12-H24 -178°", "relative_energy_ev": 0.011}

COC(=O)N1CCC[C@@](CCO)(N(C)COC(F)(F)F)C1:

{"conformer": "1", "shape": "C1-O2-C3-O4 -4°; O2-C3-N5-C6 174°; C8-C9-C10-C11 163°; C9-C10-C11-O12 59°; C10-C11-O12-H35 45°", "relative_energy_ev": 0.000}
{"conformer": "2", "shape": "C1-O2-C3-O4 1°; O2-C3-N5-C6 -15°; C8-C9-C10-C11 -179°; C9-C10-C11-O12 144°; C10-C11-O12-H35 -77°; hydrogen bond O12-H···O4 2.10 Å", "relative_energy_ev": 0.036}
{"conformer": "3", "shape": "C1-O2-C3-O4 1°; O2-C3-N5-C6 -8°; C8-C9-C10-C11 55°; C9-C10-C11-O12 65°; C10-C11-O12-H35 -38°; hydrogen bond O12-H···N13 2.04 Å", "relative_energy_ev": 0.143}
{"conformer": "4", "shape": "C1-O2-C3-O4 -1°; O2-C3-N5-C6 174°; C8-C9-C10-C11 172°; C9-C10-C11-O12 62°; C10-C11-O12-H35 -86°", "relative_energy_ev": 0.242}
{"conformer": "5", "shape": "C1-O2-C3-O4 -2°; O2-C3-N5-C6 23°; C8-C9-C10-C11 -38°; C9-C10-C11-O12 -72°; C10-C11-O12-H35 39°", "relative_energy_ev": 0.252}

COC(=O)N1CCC[C@@H]2[C@@H]3S[C@H](C)CCC[C@@H]3[C@H](S(C)(=O)=O)C[C@@H]21:

{"conformer": "1", "shape": "C1-O2-C3-O4 -2°; O2-C3-N5-C6 170°; C17-C18-S19-C20 155°; C8 on C9 axial; S11 on C10 equatorial; C16 on C17 axial; S19 on C18 equatorial; N5 on C24 equatorial", "relative_energy_ev": 0.000}
{"conformer": "2", "shape": "C1-O2-C3-O4 0°; O2-C3-N5-C6 -12°; C17-C18-S19-C20 50°; C8 on C9 axial; S11 on C10 equatorial; C16 on C17 axial; S19 on C18 equatorial; N5 on C24 equatorial", "relative_energy_ev": 0.076}
{"conformer": "3", "shape": "C1-O2-C3-O4 2°; O2-C3-N5-C6 -11°; C17-C18-S19-C20 -96°; C8 on C9 axial; S11 on C10 equatorial; C16 on C17 axial; S19 on C18 equatorial; N5 on C24 equatorial", "relative_energy_ev": 0.097}
{"conformer": "4", "shape": "C1-O2-C3-O4 0°; O2-C3-N5-C6 -178°; C17-C18-S19-C20 154°; C8 on C9 axial; S11 on C10 equatorial; C16 on C17 axial; S19 on C18 equatorial; N5 on C24 equatorial", "relative_energy_ev": 0.196}

COC(=O)N1CCC[C@@H]2CC[C@@H](C)[C@@H](NN)[C@@]21CO:

{"conformer": "1", "shape": "C1-O2-C3-O4 -1°; O2-C3-N5-C6 13°; C12-C14-N15-N16 -96°; C14-N15-N16-H40 31°; C14-C17-C18-O19 77°; C8 on C9 equatorial; C13 on C12 equatorial; N15 on C14 axial; C18 on C17 equatorial; N5 on C17 axial", "relative_energy_ev": 0.000}
{"conformer": "2", "shape": "C1-O2-C3-O4 3°; O2-C3-N5-C6 37°; C12-C14-N15-N16 -144°; C14-N15-N16-H40 89°; C14-C17-C18-O19 -54°; C8 on C9 equatorial; C13 on C12 equatorial; N15 on C14 axial; C18 on C17 equatorial; N5 on C17 axial; hydrogen bond N16-H···O19 2.11 Å; hydrogen bond O19-H···O4 1.91 Å", "relative_energy_ev": 0.076}
{"conformer": "3", "shape": "C1-O2-C3-O4 5°; O2-C3-N5-C6 -175°; C12-C14-N15-N16 -66°; C14-N15-N16-H40 92°; C14-C17-C18-O19 -32°; C8 on C9 axial; C13 on C12 axial; N15 on C14 equatorial; C18 on C17 axial; N5 on C17 equatorial; hydrogen bond N15-H···O19 2.22 Å", "relative_energy_ev": 0.215}
{"conformer": "4", "shape": "C1-O2-C3-O4 3°; O2-C3-N5-C6 42°; C12-C14-N15-N16 72°; C14-N15-N16-H40 101°; C14-C17-C18-O19 -42°; C8 on C9 equatorial; C13 on C12 equatorial; N15 on C14 axial; C18 on C17 equatorial; N5 on C17 axial; hydrogen bond N15-H···O19 2.24 Å; hydrogen bond O19-H···O4 1.87 Å", "relative_energy_ev": 0.231}
{"conformer": "5", "shape": "C1-O2-C3-O4 0°; O2-C3-N5-C6 29°; C12-C14-N15-N16 -98°; C14-N15-N16-H40 -90°; C14-C17-C18-O19 78°; C8 on C9 equatorial; C13 on C12 equatorial; N15 on C14 axial; C18 on C17 equatorial; N5 on C17 axial; hydrogen bond N15-H···O19 2.00 Å", "relative_energy_ev": 0.313}